Conformers, computed (isolated molecules, atoms numbered as in the SMILES, hydrogens last, machine-learned potential, ±0.1 kcal/mol)

**OCCC#C[C@]1(Cl)CCCCO1**

conformer: shape | energy above the lowest (kcal/mol)
1: H13-O1-C2-C3 58°; O1-C2-C3-C4 -60°; C5 on C6 equatorial; Cl7 on C6 axial | 0.00
2: H13-O1-C2-C3 -56°; O1-C2-C3-C4 60°; C5 on C6 equatorial; Cl7 on C6 axial | 0.06
3: H13-O1-C2-C3 180°; O1-C2-C3-C4 -180°; C5 on C6 equatorial; Cl7 on C6 axial | 1.27
4: H13-O1-C2-C3 -178°; O1-C2-C3-C4 -179°; C5 on C6 equatorial; Cl7 on C6 axial | 1.50
5: H13-O1-C2-C3 73°; O1-C2-C3-C4 178°; C5 on C6 equatorial; Cl7 on C6 axial | 1.53

**OCC/C(=C/[C@]12CCCC[C@H]1C2)C1CCCC1**

1: H18-O1-C2-C3 -36°; O1-C2-C3-C4 60°; C2-C3-C4-C5 -111°; C4-C5-C6-C7 78°; C3-C4-C13-C14 38° | 0.00
2: H18-O1-C2-C3 180°; O1-C2-C3-C4 177°; C2-C3-C4-C5 -119°; C4-C5-C6-C7 -75°; C3-C4-C13-C14 -83° | 2.08
3: H18-O1-C2-C3 -177°; O1-C2-C3-C4 -75°; C2-C3-C4-C5 16°; C4-C5-C6-C7 -80°; C3-C4-C13-C14 -49° | 2.84
4: H18-O1-C2-C3 -70°; O1-C2-C3-C4 -82°; C2-C3-C4-C5 -109°; C4-C5-C6-C7 -75°; C3-C4-C13-C14 38° | 3.48
5: H18-O1-C2-C3 -62°; O1-C2-C3-C4 -180°; C2-C3-C4-C5 8°; C4-C5-C6-C7 79°; C3-C4-C13-C14 -52° | 4.30